Calculated heats of reaction (isolated molecules, 298.15 K, from a machine-learned potential, ±2 kJ/mol):

reaction: reaction enthalpy (kJ/mol), Gibbs energy of reaction (kJ/mol)
C=Cc1nc(O)co1 + Br ⇌ CC(Br)c1nc(O)co1: -59, -15
C=Cc1nc(O)co1 + [H][H] ⇌ CCc1nc(O)co1: -119, -85